# Conformers (calculated, isolated molecules, atoms numbered as in the SMILES, hydrogens last, from a machine-learned potential, ±0.1 kcal/mol)

## OB(O)[C@@]12CCCCC[C@H]1CCCCC2

conformer	shape	ΔE (kcal/mol)
1	H16-O1-B2-O3 0°; O1-B2-O3-H17 180°; O1-B2-C4-C5 -148°	0.00
2	H16-O1-B2-O3 1°; O1-B2-O3-H17 -179°; O1-B2-C4-C5 -74°	0.40
3	H16-O1-B2-O3 0°; O1-B2-O3-H17 0°; O1-B2-C4-C5 37°	2.77
4	H16-O1-B2-O3 -1°; O1-B2-O3-H17 0°; O1-B2-C4-C5 28°	5.01

## OB(O)[C@@]12CCCCC[C@@H]1CCCCC2

conformer	shape	ΔE (kcal/mol)
1	H16-O1-B2-O3 0°; O1-B2-O3-H17 -178°; O1-B2-C4-C5 -99°	0.00
2	H16-O1-B2-O3 0°; O1-B2-O3-H17 -179°; O1-B2-C4-C5 -113°	0.98

## NC(=O)[C@H]1CC[C@H]1c1ccc(Cl)cc1

conformer	shape	ΔE (kcal/mol)
1	H15-N1-C2-O3 -13°; N1-C2-C4-C5 167°; C6-C7-C8-C9 -149°	0.00
2	H15-N1-C2-O3 -162°; N1-C2-C4-C5 -176°; C6-C7-C8-C9 -134°	1.63
3	H15-N1-C2-O3 8°; N1-C2-C4-C5 -1°; C6-C7-C8-C9 7°	2.27
4	H15-N1-C2-O3 10°; N1-C2-C4-C5 -26°; C6-C7-C8-C9 -26°	2.99

## O=C(O)c1ccc(Cc2ccccc2)cc1

conformer	shape	ΔE (kcal/mol)
1	O1-C2-O3-H17 0°; O1-C2-C4-C5 0°; C6-C7-C8-C9 142°; C7-C8-C9-C10 118°	0.00
2	O1-C2-O3-H17 0°; O1-C2-C4-C5 -179°; C6-C7-C8-C9 -117°; C7-C8-C9-C10 -123°	0.01
3	O1-C2-O3-H17 0°; O1-C2-C4-C5 -1°; C6-C7-C8-C9 -126°; C7-C8-C9-C10 44°	0.07
4	O1-C2-O3-H17 173°; O1-C2-C4-C5 -19°; C6-C7-C8-C9 106°; C7-C8-C9-C10 113°	6.07

## NS(=O)(=O)[C@H]1CCc2c(B(O)O)ncc(C=O)c2C1

conformer	shape	ΔE (kcal/mol)
1	H20-N1-S2-O3 2°; N1-S2-C5-C6 62°; C8-C9-B10-O11 -3°; C9-B10-O11-H27 -179°; C9-B10-O12-H28 1°; hydrogen bond O12-H···N13 2.10 Å	0.00
2	H20-N1-S2-O3 -46°; N1-S2-C5-C6 -178°; C8-C9-B10-O11 -1°; C9-B10-O11-H27 -179°; C9-B10-O12-H28 0°; hydrogen bond O12-H···N13 2.10 Å	0.38
3	H20-N1-S2-O3 -176°; N1-S2-C5-C6 -62°; C8-C9-B10-O11 -180°; C9-B10-O11-H27 0°; C9-B10-O12-H28 -179°; hydrogen bond O11-H···N13 2.10 Å	1.21
4	H20-N1-S2-O3 176°; N1-S2-C5-C6 177°; C8-C9-B10-O11 179°; C9-B10-O11-H27 0°; C9-B10-O12-H28 -179°; hydrogen bond O11-H···N13 2.10 Å	2.84
5	H20-N1-S2-O3 126°; N1-S2-C5-C6 179°; C8-C9-B10-O11 172°; C9-B10-O11-H27 2°; C9-B10-O12-H28 0°; hydrogen bond O11-H···N13 2.09 Å	3.58

## COc1ccc(OC(=O)c2nc(B(O)O)c3ccnnc3n2)cc1

conformer	shape	ΔE (kcal/mol)
1	C1-O2-C3-C4 -1°; C5-C6-O7-C8 -123°; C6-O7-C8-O9 -1°; O7-C8-C10-N11 171°; N11-C12-B13-O14 -179°; hydrogen bond O15-H···N11 2.19 Å	0.00
2	C1-O2-C3-C4 0°; C5-C6-O7-C8 -58°; C6-O7-C8-O9 3°; O7-C8-C10-N11 -161°; N11-C12-B13-O14 179°; hydrogen bond O15-H···N11 2.19 Å	0.05
3	C1-O2-C3-C4 -1°; C5-C6-O7-C8 -61°; C6-O7-C8-O9 0°; O7-C8-C10-N11 31°; N11-C12-B13-O14 179°; hydrogen bond O15-H···N11 2.19 Å	1.01
4	C1-O2-C3-C4 -1°; C5-C6-O7-C8 115°; C6-O7-C8-O9 164°; O7-C8-C10-N11 127°; N11-C12-B13-O14 2°; hydrogen bond O14-H···N11 2.21 Å	2.38